Calculated interaction energies (gas phase, molecules kept rigid in the shapes that they have in contact, zero with the same shapes far apart, from a machine-learned potential, ±0.004 eV):

CC(=O)OC=N and trimethylamine (CN(C)C), H···N

distance (Å): interaction energy (eV)
1.67: -0.104
1.87: -0.231
2.07: -0.259
2.27: -0.244
2.47: -0.213
2.77: -0.163
3.07: -0.121
3.57: -0.073
4.07: -0.046
5.07: -0.020
6.07: -0.010
8.07: -0.003

C/C(Br)=C/C#N and ethylene oxide (C1CO1), C···O

2.66: -0.144
2.86: -0.234
3.06: -0.255
3.26: -0.243
3.46: -0.217
3.76: -0.175
4.06: -0.137
4.56: -0.092
5.06: -0.063
6.06: -0.032
7.06: -0.019
9.06: -0.009

fluoromethane (CF) and indole (c1ccc2[nH]ccc2c1), F···N

2.54: -0.077
2.74: -0.193
2.94: -0.218
3.14: -0.205
3.34: -0.179
3.64: -0.139
3.94: -0.105
4.44: -0.066
4.94: -0.043
5.94: -0.021
6.94: -0.011
8.94: -0.005

C=CCN and furan (c1ccoc1), N···O

2.89: -0.058
3.09: -0.124
3.29: -0.139
3.49: -0.131
3.69: -0.114
3.99: -0.087
4.29: -0.064
4.79: -0.038
5.29: -0.023
6.29: -0.009
7.29: -0.005
9.29: -0.001

methanethiol (CS) and formamide (NC=O), S···H

2.11: -0.152
2.31: -0.254
2.51: -0.278
2.71: -0.265
2.91: -0.236
3.21: -0.186
3.51: -0.142
4.01: -0.089
4.51: -0.057
5.51: -0.026
6.51: -0.014
8.51: -0.005

C[S@@](=O)N1CC1 and benzene (c1ccccc1), S···C

3.45: -0.091
3.65: -0.155
3.85: -0.169
4.05: -0.161
4.25: -0.144
4.55: -0.113
4.85: -0.086
5.35: -0.053
5.85: -0.033
6.85: -0.014
7.85: -0.007
9.85: -0.002